## Geometry, calculated (gas phase, Å, at the energy minimum)

### O=[N+]([O-])C/C=C/CC1CC1, C7H11NO2

Rotational constants (GHz): 2.794, 0.580, 0.528

21
O=[N+]([O-])C/C=C/CC1CC1 C7H11NO2
H 1.6983 1.5300 -0.0581
C -1.2659 -0.2388 0.0626
H 1.5981 1.3267 -1.8639
C 1.0489 -1.0434 0.6374
C -0.4116 -0.8288 0.8979
H 1.1049 -1.0994 -1.5569
C 2.9519 -0.1239 -0.8578
N -3.0168 1.4070 0.5035
H 1.2769 -2.1048 0.7710
H -2.9618 -0.4904 1.3645
H 1.6147 -0.5230 1.4172
H 3.4661 -0.3541 -1.7778
H -0.7850 -1.1876 1.8524
C -2.7080 -0.0598 0.4023
O -3.0120 2.0413 -0.5399
C 1.8318 0.8792 -0.9101
H 3.5729 -0.1380 0.0259
H -0.9403 0.1492 -0.8934
O -3.2279 1.8682 1.6130
H -3.3643 -0.4317 -0.3810
C 1.5292 -0.5780 -0.7087

### O=[N+]([O-])C/C=C\CC1CC1, C7H11NO2

Rotational constants (GHz): 2.259, 0.778, 0.641

21
O=[N+]([O-])C/C=C\CC1CC1 C7H11NO2
H -0.7378 -2.2684 -1.7545
C -2.1493 -0.5498 -1.6824
H 1.7878 1.0671 -1.3013
H -0.5622 2.0197 -1.1665
C 1.7302 0.7828 0.7440
C -0.3279 1.0433 -0.7336
H -0.9565 -1.5525 -0.0940
C -0.7367 -0.0449 -1.6994
H -2.6058 -0.8193 -2.6222
C 1.0139 0.6366 2.0482
H 2.8083 0.7109 0.7931
H -0.9229 0.9439 0.1744
H -0.0306 0.9165 1.9999
C -1.0310 -1.4149 -1.1635
C 1.1379 0.9748 -0.4374
H -0.2554 -0.0006 -2.6677
O 0.0143 -1.4562 2.3039
H -2.8232 -0.1160 -0.9580
N 1.0362 -0.8069 2.4646
H 1.5234 1.1721 2.8441
O 2.0874 -1.2381 2.9083

### O=[N+]([O-])C/C=C\CCO, C5H9NO3

Rotational constants (GHz): 2.878, 1.049, 0.860

18
O=[N+]([O-])C/C=C\CCO C5H9NO3
H 1.0846 -2.8440 0.2894
C 0.1117 1.3924 0.3275
C 0.9821 0.5400 0.8740
O -2.4640 0.3976 -0.0987
H 1.3305 0.7715 1.8741
C -0.4946 1.2504 -1.0273
C 1.4977 -0.7343 0.2765
H -0.3049 2.1004 -1.6749
H -0.1914 2.2676 0.8887
C 0.5974 -1.9247 0.6088
O -2.6515 1.9014 -1.6448
H 2.4983 -0.9304 0.6644
H -1.1795 -1.1659 0.2753
H 0.4395 -1.9866 1.6897
H 1.5795 -0.6681 -0.8084
O -0.6300 -1.8709 -0.0856
N -1.9960 1.1818 -0.9139
H -0.2095 0.3217 -1.5148

### O=[N+]([O-])C/C=C\CCc1ccccc1, C11H13NO2

Rotational constants (GHz): 0.926, 0.492, 0.402

27
O=[N+]([O-])C/C=C\CCc1ccccc1 C11H13NO2
C -0.2293 -0.7084 1.3211
H 1.4810 -3.3312 -0.0040
C 0.6240 1.6634 1.3502
C -0.5874 -2.9003 -0.3905
H 1.7942 -1.4017 1.4987
C 0.0001 0.5130 2.1668
H -1.0347 2.9405 0.6722
C -1.4689 -0.9585 0.7342
H -0.9434 0.8483 2.6008
N 1.0085 1.3247 -2.8768
H 1.2647 0.4582 -1.0004
O 2.2217 1.4385 -2.9435
H 0.6699 0.2696 2.9927
O 0.2202 1.6241 -3.7600
H 0.9027 2.4671 2.0325
H -0.1698 -0.0793 -1.9044
H 1.5448 1.3061 0.8881
H -2.2967 -0.2926 0.9396
C -0.3216 2.2027 0.3214
H -2.6175 -2.2240 -0.5624
C -1.6493 -2.0458 -0.1158
C 0.8264 -1.5794 1.0454
C -0.4198 1.8255 -0.9558
C 0.4273 0.7810 -1.6047
C 0.6524 -2.6667 0.1969
H -0.7255 -3.7447 -1.0505
H -1.1739 2.2700 -1.5920

### O=[N+]([O-])C/C=C/CP(=O)(O)O, C4H8NO5P

Rotational constants (GHz): 2.148, 0.507, 0.461

19
O=[N+]([O-])C/C=C/CP(=O)(O)O C4H8NO5P
H 0.3851 1.6148 0.5562
N -0.5718 -1.2603 2.3460
C -1.2432 0.0557 1.9929
H 3.2029 0.1450 -1.4478
O 2.3525 0.3612 -1.0536
C -1.2261 0.2813 0.5283
O 0.0743 -1.8455 1.4849
H -0.6731 0.8040 2.5386
O 0.6482 -1.4768 -1.3969
C -0.1113 1.1046 -1.5338
P 1.1487 -0.1058 -1.9938
H -1.9151 -0.2985 -0.0741
O -0.7099 -1.6435 3.4896
H 0.5148 -1.4919 -0.4364
C -0.3222 1.0675 -0.0570
O 1.4682 -0.1908 -3.4102
H -1.0144 0.8265 -2.0765
H 0.2261 2.0773 -1.8870
H -2.2336 -0.0249 2.4306

### O=[N+]([O-])NC/C=C/CC(F)(F)F, C5H7F3N2O2

Rotational constants (GHz): 2.037, 0.340, 0.326

19
O=[N+]([O-])NC/C=C/CC(F)(F)F C5H7F3N2O2
C -0.7087 0.2569 0.0194
F 3.5644 1.9514 0.8166
C -1.6804 -0.5495 -0.7859
C 2.6999 1.2049 0.1226
H 1.3075 2.7610 -0.0583
C 1.2916 1.7220 0.2717
N -2.1189 -2.2968 0.8205
H -1.4399 -0.4953 -1.8462
O -1.7191 -3.3549 1.2713
H -2.6991 -0.1978 -0.6488
F 2.8196 -0.0531 0.5577
N -1.6690 -1.9711 -0.4497
O -2.9024 -1.5295 1.3504
H 0.4592 0.8928 -1.5976
F 3.0979 1.2203 -1.1573
C 0.3117 0.9182 -0.5234
H -0.8659 0.2784 1.0924
H -0.7951 -2.4601 -0.5875
H 1.0469 1.7021 1.3320